**Computed conformers of C#C[C@@]1(OC2CCCC2)NCC[C@H]2CC[C@H]21 (gas phase, atoms numbered as in the SMILES, hydrogens last, machine-learned potential, ±0.1 kcal/mol)**

conformer  shape                               relative energy (kcal/mol)
1          C2-C3-O4-C5 56°; C3-O4-C5-C6 137°   0.00
2          C2-C3-O4-C5 64°; C3-O4-C5-C6 -145°  1.41
3          C2-C3-O4-C5 59°; C3-O4-C5-C6 142°   1.73
4          C2-C3-O4-C5 64°; C3-O4-C5-C6 109°   2.22
5          C2-C3-O4-C5 84°; C3-O4-C5-C6 178°   2.39